Heats of reaction (calculated, isolated molecules, 298.15 K, ±0.5 kcal/mol)

reaction: type; reaction enthalpy (kcal/mol); ΔG (kcal/mol); log10 K
NCC#CCBr + methane, C ⇌ C#CCBr + ethylamine, CCN: exchange of groups with methane; 6.1; 5.0; -3.7
NCC#CCBr + hydrogen, [H][H] ⇌ NCC=CCBr: hydrogenation of the C#C bond to C=C; -42.3; -32.7; 24.0
[N-]=[N+]=CC(=O)CCCO + hydrogen, [H][H] ⇌ [N-]=[N+]=CC(O)CCCO: hydrogenation of the C=O bond; -4.8; 3.8; -2.8
[N-]=[N+]=CC(=O)CCCO + methylamine, CN ⇌ CN=C(C=[N+]=[N-])CCCO + water, O: imine formation with methylamine; 0.7; 2.1; -1.6
[N-]=[N+]=NC(=O)CBr + methane, C ⇌ bromoethane, CCBr + [N-]=[N+]=NC=O: exchange of groups with methane; 4.8; 3.1; -2.3
[N-]=[N+]=NC(=O)CBr + chlorine, ClCl ⇌ [N-]=[N+]=NC(=O)C(Cl)Br + hydrogen chloride, Cl: chlorination of a saturated carbon; -23.0; -22.4; 16.4